## Bonds broken and formed, computed (gas phase, 298.15 K, bond dissociation enthalpies in kJ/mol, from a machine-learned potential, ±3 kJ/mol)

CSC(CCCc1ccccc1)CC(C)=O + BrBr -> CSC(Br)CCCc1ccccc1 + CC(=O)CBr; broken C-C in CSC(CCCc1ccccc1)CC(C)=O 320.2, Br-Br in BrBr 192.5; formed C-Br in CSC(Br)CCCc1ccccc1 270.9, C-Br in CC(=O)CBr 261.6; ΔH 512.7 - 532.5 = -19.8 kJ/mol

CC(=O)NCNc1cccc(NC(C)=O)c1 + F -> CC(=O)NCNc1cccc(F)c1 + CC(N)=O; broken C-N in CC(=O)NCNc1cccc(NC(C)=O)c1 457.5, F-H in F 570.3; formed C-F in CC(=O)NCNc1cccc(F)c1 530.3, N-H in CC(N)=O 466.9; ΔH 1027.8 - 997.2 = 30.6 kJ/mol